Computed conformers (isolated molecules, atoms numbered as in the SMILES, hydrogens last, from a machine-learned potential, ±0.1 kcal/mol)

**CCS(=O)(=O)[C@H]1CCN[C@@H]2[C@H](NC)[C@@H](S(C)(=O)=O)N[C@H]21**

conformer: shape | relative energy (kcal/mol)
1: C1-C2-S3-O4 -180°; C2-S3-C6-C7 106°; C10-C11-N12-C13 175°; C11-C14-S15-C16 -178°; S3 on C6 axial; C11 on C10 equatorial; N19 on C20 equatorial; hydrogen bond N19-H···O4 2.04 Å | 0.00
2: C1-C2-S3-O4 7°; C2-S3-C6-C7 171°; C10-C11-N12-C13 173°; C11-C14-S15-C16 172°; S3 on C6 axial; C11 on C10 equatorial; N19 on C20 equatorial | 0.79
3: C1-C2-S3-O4 58°; C2-S3-C6-C7 53°; C10-C11-N12-C13 175°; C11-C14-S15-C16 157°; S3 on C6 axial; C11 on C10 equatorial; N19 on C20 equatorial | 1.37
4: C1-C2-S3-O4 -70°; C2-S3-C6-C7 161°; C10-C11-N12-C13 90°; C11-C14-S15-C16 -173°; hydrogen bond N9-H···N12 2.27 Å; hydrogen bond N19-H···O5 2.23 Å | 2.03
5: C1-C2-S3-O4 45°; C2-S3-C6-C7 163°; C10-C11-N12-C13 90°; C11-C14-S15-C16 -173°; hydrogen bond N9-H···N12 2.27 Å; hydrogen bond N19-H···O5 2.25 Å | 2.24

**COC(=O)[C@H]1CCC=C1P(C)C**

1: C1-O2-C3-O4 -5°; O2-C3-C5-C6 158°; C8-C9-P10-C11 -129° | 0.00
2: C1-O2-C3-O4 1°; O2-C3-C5-C6 -45°; C8-C9-P10-C11 -154° | 0.38
3: C1-O2-C3-O4 -2°; O2-C3-C5-C6 126°; C8-C9-P10-C11 -138° | 0.39
4: C1-O2-C3-O4 1°; O2-C3-C5-C6 84°; C8-C9-P10-C11 170° | 2.09